Reaction thermochemistry, computed (isolated molecules, 298.15 K, ±2 to 5 kJ/mol):

reaction,type,ΔH (kJ/mol),ΔG (kJ/mol)
COCCCCN(C)C + C = CCCCN(C)C + COC,exchange of groups with methane,26.2,17.1
COC1CCCC1Cl + O = COC1CCCC1O + Cl,exchange of chlorine for hydroxyl,19.8,22.5
CCC1(Sc2ccnc3ncnnc23)SOCC1NC=NO + ClCl = CCC1(Sc2cc(Cl)nc3ncnnc23)SOCC1NC=NO + Cl,chlorination of the aromatic ring,-102.3,-100.8
CC(C)c1cccnc1N[N+](=O)[O-] + O[N+](=O)[O-] = CC(C)c1cc([N+](=O)[O-])cnc1N[N+](=O)[O-] + O,nitration of the aromatic ring with nitric acid,-114.7,-108.8
CS(=O)(=O)CC(=O)OCS + ClCl = O=C(CS(=O)(=O)CCl)OCS + Cl,chlorination of a saturated carbon,-86.4,-84.8
CSC1CC1C=Cc1ccc(F)cc1 + O = CSC1CC1CC(O)c1ccc(F)cc1,addition of water to the C=C bond,-28.1,20.5